## Vibrations (calculated, isolated molecules, harmonic)

### C=C(C)c1ccc(Cl)s1, C7H7ClS

Frequencies (harmonic, cm-1): 45, 99, 149, 201, 239, 277, 318, 404, 449, 466, 532, 574, 591, 686, 728, 751, 812, 891, 906, 935, 1014, 1029, 1069, 1086, 1109, 1233, 1293, 1370, 1417, 1444, 1484, 1490, 1501, 1576, 1674, 3032, 3094, 3136, 3154, 3217, 3236, 3245
Zero-point energy: 311 kJ/mol
Entropy at 298.15 K (vibrations below 60 cm^-1 counted as 60): 395.4 J/(mol K)
Rotational constants (GHz): 3.282, 0.668, 0.565

### C=CS[C@@H](C=C)CN, C6H11NS

Frequencies (harmonic, cm-1): 55, 85, 111, 157, 182, 214, 263, 281, 332, 419, 436, 550, 596, 622, 710, 753, 869, 912, 936, 944, 986, 994, 1013, 1026, 1054, 1104, 1168, 1180, 1257, 1292, 1298, 1331, 1348, 1421, 1434, 1457, 1517, 1635, 1651, 1683, 2986, 3057, 3068, 3148, 3153, 3164, 3166, 3243, 3244, 3497, 3588
Zero-point energy: 422 kJ/mol
Entropy at 298.15 K (vibrations below 60 cm^-1 counted as 60): 408.0 J/(mol K)
Rotational constants (GHz): 1.867, 1.384, 1.046

### O=C1NC(=O)[C@H](Br)[C@@H]1CCO, C6H8BrNO3

Frequencies (harmonic, cm-1): 50, 76, 109, 135, 163, 176, 217, 266, 351, 370, 416, 486, 542, 578, 631, 645, 651, 728, 761, 866, 871, 910, 963, 994, 1053, 1114, 1136, 1166, 1194, 1220, 1234, 1272, 1315, 1329, 1361, 1373, 1389, 1406, 1428, 1489, 1520, 1810, 1851, 3008, 3033, 3057, 3090, 3109, 3184, 3625, 3823
Zero-point energy: 380 kJ/mol
Entropy at 298.15 K (vibrations below 60 cm^-1 counted as 60): 435.8 J/(mol K)
Rotational constants (GHz): 0.875, 0.793, 0.518